# Geometry (computed, gas phase, Å, at the energy minimum)

41
C13H17BrF3N5O2
H -0.4854 3.6018 0.7482
C 0.4212 -2.3277 -1.2437
H -2.1564 5.2061 -0.2207
H -1.1538 -5.0345 1.4057
C -1.2712 3.5894 -1.2745
H 1.7788 -3.3345 0.1118
H -0.0455 -4.4270 -1.5097
H 2.5882 0.0259 1.3255
H 1.9819 -1.8777 2.9899
F -1.0017 -0.5986 2.6423
C -0.5741 3.0562 -0.1834
C 1.0271 -1.7911 2.4612
H -0.0331 6.0623 -1.2605
C 2.4875 -0.8932 0.7545
N 1.2000 -1.5087 1.0495
H 0.3475 -5.2989 0.8275
F 0.1184 -0.9573 4.4500
C -0.1589 1.2650 -1.4174
H 2.5377 -0.6430 -0.3020
N -1.3560 2.9053 -2.4127
O -1.4929 -0.9197 -0.9528
O 0.4536 0.0402 -1.5476
C 0.9311 -2.6358 0.1990
Br 1.7235 -2.4154 -2.6693
H -1.1315 -2.7746 0.8258
F 0.8086 0.5033 3.0218
C -0.9574 6.0012 -1.8347
C -1.8965 4.9490 -1.2481
H 3.3232 -1.5640 0.9982
H -1.5173 -3.4054 -1.5415
H -0.7027 5.7462 -2.8618
H -2.8183 4.9091 -1.8258
C 0.2330 -0.6989 3.1381
N -0.2509 -4.6049 1.2566
H -1.4267 6.9829 -1.8288
C -0.3669 -3.4344 0.4180
N -0.7849 1.7038 -2.4907
N 0.0012 1.8681 -0.2473
C -0.5251 -3.5312 -1.1198
C -0.3359 -1.0182 -1.2434
H 0.4809 -2.7209 2.6124

Structure: CCc1cnc(OC(=O)[C@]2(Br)C[C@@H](N)[C@@H]2N(C)CC(F)(F)F)nn1

17
C5H6N4O2
C 1.5238 0.2919 -1.4728
C -2.4142 -0.1885 1.2451
H -1.0523 -1.8285 1.5727
N -0.1470 -1.0115 -0.7104
H -0.6471 -0.3755 2.4809
O 3.0155 -0.2932 -3.1203
H -2.7821 -0.5620 0.2916
N 2.4073 0.6282 -2.6079
C -0.0556 -0.3541 0.4445
H -3.1068 -0.4927 2.0269
C -1.0175 -0.7412 1.5232
H 0.9747 1.2140 1.5356
C 0.8844 0.6743 0.6017
H -2.4029 0.9003 1.2044
N 1.6921 1.0248 -0.3843
O 2.4462 1.8034 -2.9272
N 0.6814 -0.6898 -1.7038

Structure: CCc1cnc([N+](=O)[O-])nn1

28
C9H16N2Si
H -0.7974 3.9232 1.7502
C -0.6565 -3.0659 -3.2577
C -1.0077 3.0169 1.1804
Si 0.4148 1.8154 1.3222
N 0.9218 -0.7269 0.4039
N -1.4522 -1.0732 -1.0383
H 1.8093 2.8785 -0.4312
H 2.3236 3.3834 1.1807
H -0.1988 0.9158 3.5490
H -1.3401 -2.2831 -3.5802
C -0.0083 0.2520 0.3594
C 0.6525 -1.8457 -0.2606
C -0.5280 -2.0344 -0.9845
H -0.0993 -4.0699 -1.4260
H 2.7573 1.7812 0.5752
H -0.8858 -3.9755 -3.8097
H 0.3576 -2.7586 -3.5124
H -1.9327 2.5898 1.5705
H 1.0079 2.1965 3.6921
H -1.8022 -3.6305 -1.5232
H -1.9390 0.8238 -0.4129
H 1.3970 -2.6319 -0.2196
C 1.9704 2.5358 0.5915
H 1.4894 0.5814 3.1594
H -1.1821 3.3121 0.1446
C 0.7023 1.3334 3.0988
C -1.1822 0.0500 -0.3679
C -0.7916 -3.2936 -1.7537

Structure: CCc1cnc([Si](C)(C)C)cn1